# Geometry of O=C(C[N+](=O)[O-])/N=C/CF, C4H5FN2O3 (computed, isolated molecules, Å, at the energy minimum)

15
O=C(C[N+](=O)[O-])/N=C/CF C4H5FN2O3
O 1.785 -1.000 -0.749
H 0.206 -0.331 1.861
H 1.041 2.249 1.333
C -0.988 -0.973 -0.303
N 1.053 -0.723 -1.688
N -0.760 0.332 0.149
C -0.162 0.498 1.255
C 0.109 1.878 1.761
F 0.247 1.837 3.132
H -0.230 -2.366 -1.731
H -0.886 -0.865 -2.457
H -0.706 2.549 1.501
O -1.741 -1.752 0.220
C -0.324 -1.290 -1.632
O 1.356 -0.042 -2.650

Rotational constants (GHz): 1.980, 0.782, 0.626